# Computed electron affinities of radicals (isolated molecules, 298.15 K, ±0.5 kcal/mol)

radical: anion | electron affinity (kcal/mol)
COC(=O)c1ccc2nc([O])[nH]c2c1: COC(=O)c1ccc2nc([O-])[nH]c2c1 | 71.7
COC(=O)c1ccc2c(c1)[N]C(O)=N2: COC(=O)c1ccc2nc(O)[n-]c2c1 | 77.8
COC(=O)c1ncc(C[NH])cn1: COC(=O)c1ncc(C[NH-])cn1 | 37.4
C=CN1CC([S])CC1=O: C=CN1CC([S-])CC1=O | 62.3
C=CN1CC(S)[CH]C1=O: C=CN1CC(S)[CH-]C1=O | 50.8